Computed molecules in contact (gas phase, best geometry found, against the relaxed molecules far apart, from a machine-learned potential, ±0.004 eV):

| pair | interaction energy (eV) | closest contact |
| --- | --- | --- |
| ammonia, N with formaldehyde, C=O | -0.168 | H···O 2.28 Å |
| dimethyl sulfoxide, CS(C)=O with neopentane, CC(C)(C)C | -0.139 | O···H 2.57 Å |
| bromide, [Br-] with methylamine, CN | -0.375 | Br···H 2.56 Å |
| C=C[C@@H](O)F with chloroform, ClC(Cl)Cl | -0.221 | F···H 2.19 Å |
| [O-][N+]#CC1CC1 with trimethylamine, CN(C)C | -0.280 | H···H 2.60 Å |
| C[C@@](N)(S)C#N with chloromethane, CCl | -0.278 | H···Cl 2.64 Å |
| chlorobenzene, Clc1ccccc1 with ethylene glycol, OCCO | -0.200 | Cl···H 2.53 Å |
| O=C1C[C@@H]1[SiH3] with methane, C | -0.065 | H···H 2.69 Å |

8
N and C=O, interaction energy -0.168 eV
N -1.363 -0.123 0.728
H -1.685 -0.926 1.251
H -2.183 0.423 0.503
H -0.988 -0.470 -0.148
C 1.564 0.284 -0.571
O 0.941 -0.379 -1.365
H 2.600 0.589 -0.777
H 1.113 0.602 0.379

8
[Br-] and CN, interaction energy -0.375 eV
Br -1.577 0.544 -2.615
C 0.319 -0.617 0.520
N -0.027 0.804 0.514
H -0.544 -1.190 0.856
H 0.604 -1.003 -0.463
H 1.132 -0.800 1.225
H -0.694 0.938 -0.249
H 0.787 1.325 0.212